Calculated reaction energies (isolated molecules, 298.15 K, from a machine-learned potential, ±3 kJ/mol)

reaction: type | heat of reaction (kJ/mol) | Gibbs energy of reaction (kJ/mol)
CN(C)CC(CCS(C)(=O)=O)N(C)C + C (methane) ⇌ CCCS(C)(=O)=O + CN(C)CCN(C)C: exchange of groups with methane | 22 | 9
CN(C)CC(CCS(C)(=O)=O)N(C)C + ClCl (chlorine) ⇌ CN(C)CC(CCS(C)(=O)=O)N(C)CCl + Cl (hydrogen chloride): chlorination of a saturated carbon | -142 | -143
CN(C)CC(CCS(C)(=O)=O)N(C)C + ClCl (chlorine) ⇌ CN(C)CC(CC(Cl)S(C)(=O)=O)N(C)C + Cl (hydrogen chloride): chlorination of a saturated carbon | -109 | -108
CN(C)CC(CCS(C)(=O)=O)N(C)C + C (methane) ⇌ CCN(C)C + CN(C)CCCS(C)(=O)=O: exchange of groups with methane | 14 | 0
CN(C)CC(O)CC[N+](=O)[O-] + ClCl (chlorine) ⇌ CN(C)C(Cl)C(O)CC[N+](=O)[O-] + Cl (hydrogen chloride): chlorination of a saturated carbon | -140 | -139
CN(C)CC(O)CC[N+](=O)[O-] ⇌ CN(C)CC=CC[N+](=O)[O-] + O (water): loss of water | 61 | 11
CN(C)CC(O)CC[N+](=O)[O-] + 3 [H][H] (hydrogen) ⇌ CN(C)CC(O)CCN + 2 O (water): reduction of the nitro group with hydrogen | -425 | -411
CN(C)CC(O)CC[N+](=O)[O-] + C (methane) ⇌ CCN(C)C + O=[N+]([O-])CCCO: exchange of groups with methane | 41 | 28
CN(C)CC(O)CC[N+](=O)[O-] + C (methane) ⇌ CCC(O)CN(C)C + C[N+](=O)[O-] (nitromethane): exchange of groups with methane | 24 | 12
CN(C)CC(O)CC[N+](=O)[O-] ⇌ CN(C)C=CCC[N+](=O)[O-] + O (water): loss of water | 34 | -15
CN(C)CC(O)CC[N+](=O)[O-] ⇌ CN(C)CC(=O)CC[N+](=O)[O-] + [H][H] (hydrogen): loss of hydrogen from the alcohol | 71 | 34
CN(C)CC(O)CC[N+](=O)[O-] + ClCl (chlorine) ⇌ CN(CCl)CC(O)CC[N+](=O)[O-] + Cl (hydrogen chloride): chlorination of a saturated carbon | -133 | -130
COC(=O)C(CBr)CCC(C)(C)C + ClCl (chlorine) ⇌ COC(=O)C(Cl)(CBr)CCC(C)(C)C + Cl (hydrogen chloride): chlorination of a saturated carbon | -116 | -110
COC(=O)C(CBr)CCC(C)(C)C + ClCl (chlorine) ⇌ COC(=O)C(CCC(C)(C)C)C(Cl)Br + Cl (hydrogen chloride): chlorination of a saturated carbon | -108 | -104
COC(=O)C(CBr)CCC(C)(C)C + Cl (hydrogen chloride) ⇌ COC(=O)C(CCl)CCC(C)(C)C + Br (hydrogen bromide): exchange of bromine for chlorine | 14 | 12
COC(=O)C(CBr)CCC(C)(C)C ⇌ C=C(CCC(C)(C)C)C(=O)OC + Br (hydrogen bromide): loss of hydrogen bromide | 62 | 18
COC(=O)C(CBr)CCC(C)(C)C + N (ammonia) ⇌ COC(=O)C(CN)CCC(C)(C)C + Br (hydrogen bromide): exchange of bromine for amino | 21 | 25
COC(=O)C(CBr)CCC(C)(C)C + C (methane) ⇌ CC(C)(C)CCCCBr + COC(C)=O (methyl acetate): exchange of groups with methane | 14 | 0
COC(=O)C(CBr)CCC(C)(C)C + O (water) ⇌ CC(C)(C)CCC(CBr)C(=O)O + CO (methanol): hydrolysis of the C(=O)-O bond | 23 | 18
COC(=O)C(CBr)CCC(C)(C)C + C (methane) ⇌ CC(CBr)CCC(C)(C)C + COC=O (methyl formate): exchange of groups with methane | 39 | 29
COC(=O)C(CCC1CC1)CC(C)C + [H][H] (hydrogen) ⇌ CCCCCC(CC(C)C)C(=O)OC: opening of the three-membered ring with hydrogen | -146 | -115
COC(=O)C(CCC1CC1)CC(C)C + O (water) ⇌ CC(C)CC(CCC1CC1)C(=O)O + CO (methanol): hydrolysis of the C(=O)-O bond | 22 | 16
COC(=O)C(CCC1CC1)CC(C)C + ClCl (chlorine) ⇌ COC(=O)C(CC(C)C)CC(Cl)C1CC1 + Cl (hydrogen chloride): chlorination of a saturated carbon | -132 | -128
COC(=O)C(CCC1CC1)CC(C)C + ClCl (chlorine) ⇌ COC(=O)C(CCC1CC1Cl)CC(C)C + Cl (hydrogen chloride): chlorination of a saturated carbon | -118 | -115
COC(=O)C(CCC1CC1)CC(C)C + C (methane) ⇌ CCC(C)C + COC(=O)CCCC1CC1: exchange of groups with methane | 19 | 8
COC(=O)C(CCC1CC1)CC(C)C + [H][H] (hydrogen) ⇌ COC(=O)C(CCC(C)C)CC(C)C: opening of the three-membered ring with hydrogen | -152 | -116
COC(=O)C(CCCN)CS(C)(=O)=O + O (water) ⇌ CO (methanol) + CS(=O)(=O)CC(CCCN)C(=O)O: hydrolysis of the C(=O)-O bond | 25 | 18
COC(=O)C(CCCN)CS(C)(=O)=O + C (methane) ⇌ COC(=O)C(C)CCCN + CS(C)(=O)=O (dimethyl sulfone): exchange of groups with methane | 14 | 3
COC(=O)C(CCCN)CS(C)(=O)=O + C (methane) ⇌ CCCN + COC(=O)C(C)CS(C)(=O)=O: exchange of groups with methane | 13 | 1
COC(=O)C(CCCN)CS(C)(=O)=O + ClCl (chlorine) ⇌ COC(=O)C(CCCN)C(Cl)S(C)(=O)=O + Cl (hydrogen chloride): chlorination of a saturated carbon | -96 | -95
COC(=O)C(CCCN)CS(C)(=O)=O + ClCl (chlorine) ⇌ COC(=O)C(Cl)(CCCN)CS(C)(=O)=O + Cl (hydrogen chloride): chlorination of a saturated carbon | -111 | -107
COC(=O)C(CCF)CC(C)C + ClCl (chlorine) ⇌ COC(=O)C(CC(C)C)CC(F)Cl + Cl (hydrogen chloride): chlorination of a saturated carbon | -133 | -131
COC(=O)C(CCF)CC(C)C + O (water) ⇌ CC(C)CC(CCF)C(=O)O + CO (methanol): hydrolysis of the C(=O)-O bond | 21 | 15
COC(=O)C(CCF)CC(C)C + ClCl (chlorine) ⇌ CC(C)CC(CCF)C(=O)OCCl + Cl (hydrogen chloride): chlorination of a saturated carbon | -118 | -116
COC(=O)C(CCF)CC(C)C + C (methane) ⇌ CCF + COC(=O)C(C)CC(C)C: exchange of groups with methane | 7 | -4